One bond to hydrogen stretched or pressed: calculated positions (Å) and forces (kJ/mol/Å, ±0.9); atoms in the order of the SMILES, hydrogens last

molecule	bond	relaxed length (Å)	length (Å)	force on H, away from its neighbour (kJ/mol/Å)	energy above the relaxed shape (kJ/mol)
C#C/C=C\OCSC	C8–H15	1.086	1.195	-257.7	15.5

C#C/C=C\OCSC

16
positions, forces
C -2.226 -1.500 -2.222 -0.8 -1.4 -0.1
C -1.568 -0.495 -2.094 0.3 0.7 -0.1
C -0.814 0.701 -1.958 1.2 0.8 1.3
C 0.260 0.813 -1.166 -0.8 -1.7 -0.8
O 0.737 -0.236 -0.459 0.4 0.9 -0.6
C 1.741 0.085 0.486 -1.3 -0.5 0.1
S 1.154 1.065 1.873 -6.4 -5.2 -0.2
C -0.028 -0.120 2.542 -154.3 -51.0 -170.1
H -2.798 -2.387 -2.333 0.1 0.1 0.1
H -1.118 1.571 -2.519 0.0 -0.4 0.2
H 0.797 1.748 -1.068 0.5 1.2 0.4
H 2.122 -0.870 0.835 0.5 -0.2 -0.1
H 2.547 0.657 0.022 1.0 0.2 -0.6
H 0.485 -1.003 2.915 -4.6 -5.2 -6.8
H -0.824 -0.424 1.704 170.4 62.9 182.9
H -0.539 0.372 3.365 -6.2 -1.2 -5.5